Computed bonds broken and formed (gas phase, 298.15 K, bond dissociation enthalpies in kJ/mol, ±2 kJ/mol):

O=Cc1ccc(Br)o1 + S (hydrogen sulfide) → Sc1ccc(Br)o1 + C=O (formaldehyde): ΔH 59.7 kJ/mol
  broken: C-C in O=Cc1ccc(Br)o1 446.6, S-H in S (hydrogen sulfide) 380.5
  formed: C-S in Sc1ccc(Br)o1 398.9, C-H in C=O (formaldehyde) 368.5

COc1cc(F)n[nH]1 + Cl (hydrogen chloride) → COc1[nH]nc(F)c1Cl + [H][H] (hydrogen): ΔH 93.9 kJ/mol
  broken: C-H in COc1cc(F)n[nH]1 512.4, Cl-H in Cl (hydrogen chloride) 431.1
  formed: C-Cl in COc1[nH]nc(F)c1Cl 414.2, H-H in [H][H] (hydrogen) 435.4

CN(C)c1cccc(C=CCS(C)(=O)=O)c1 + N (ammonia) → CN(C)c1cccc(C=CN)c1 + CS(C)(=O)=O (dimethyl sulfone): ΔH 24.2 kJ/mol
  broken: C-C in CN(C)c1cccc(C=CCS(C)(=O)=O)c1 441.7, N-H in N (ammonia) 448.6
  formed: C-N in CN(C)c1cccc(C=CN)c1 428.4, C-H in CS(C)(=O)=O (dimethyl sulfone) 437.7

CC(C#N)Cc1ccccc1 + Cl (hydrogen chloride) → CC(Cl)C#N + Cc1ccccc1 (toluene): ΔH 48.7 kJ/mol
  broken: C-C in CC(C#N)Cc1ccccc1 290.8, Cl-H in Cl (hydrogen chloride) 431.1
  formed: C-Cl in CC(Cl)C#N 298.5, C-H in Cc1ccccc1 (toluene) 374.7

CC#CC(O)COP(=O)(O)O + CCl (chloromethane) → CO (methanol) + CC#CC(Cl)COP(=O)(O)O: ΔH 35.2 kJ/mol
  broken: O-C in CC#CC(O)COP(=O)(O)O 365.1, C-Cl in CCl (chloromethane) 349.7
  formed: O-C in CO (methanol) 384.1, C-Cl in CC#CC(Cl)COP(=O)(O)O 295.5

C=CC(OC(C)=N)N(C)C + Br (hydrogen bromide) → C=CBr + CC(=N)OCN(C)C: ΔH 33.2 kJ/mol
  broken: C-C in C=CC(OC(C)=N)N(C)C 404.4, Br-H in Br (hydrogen bromide) 364.7
  formed: C-Br in C=CBr 333.9, C-H in CC(=N)OCN(C)C 402.0